**Calculated isomers (gas phase, 298.15 K, ±1.7 kJ/mol)**

C16H13BrF3NO3:

isomer	enthalpy above the lowest of these (kJ/mol)
N#Cc1c(Br)c(O)cc(OC(F)(F)F)c1CC#C[C@H]1CCC[C@@H]1O	0
N#Cc1c(Br)c(O)cc(OC(F)(F)F)c1CC#C[C@H]1CCC[C@H]1O	3

C5H3N5:

isomer	enthalpy above the lowest of these (kJ/mol)
c1nnc2ncncc2n1	0
c1cnc2nncnc2n1	7
c1ncc2cnnnc2n1	64